## Isomers (computed, isolated molecules, 298.15 K)

### C9H16N2O3 (±1 kJ/mol)

{"isomer": "CO[C@@]1(C(N)=O)[C@@H](NO)C[C@@H]2CC[C@@H]21", "delta_h_relative_to_the_lowest_isomer_listed_kj_per_mol": 0.0}
{"isomer": "CO[C@@]1(C(N)=O)[C@@H](NO)C[C@H]2CC[C@H]21", "delta_h_relative_to_the_lowest_isomer_listed_kj_per_mol": 3.0}
{"isomer": "CO[C@@]1(C(N)=O)[C@@H](NO)C[C@H]2CC[C@@H]21", "delta_h_relative_to_the_lowest_isomer_listed_kj_per_mol": 78.9}
{"isomer": "CO[C@@]1(C(N)=O)[C@@H](NO)C[C@@H]2CC[C@H]21", "delta_h_relative_to_the_lowest_isomer_listed_kj_per_mol": 83.1}

### C16H21NO3S (±1.3 kJ/mol)

{"isomer": "CO[C@@]1(C(=O)N[C@H]2Cc3ccccc3CS2)CCCOC1", "delta_h_relative_to_the_lowest_isomer_listed_kj_per_mol": 0.0}
{"isomer": "CO[C@@]1(C(=O)N[C@@H]2Cc3ccccc3CS2)CCCOC1", "delta_h_relative_to_the_lowest_isomer_listed_kj_per_mol": 17.3}

### C15H23BN4O4 (±1.4 kJ/mol)

{"isomer": "CC[C@@H]1C[C@@H](NC(=O)[C@H]2c3nc(C)nnc3[C@H](B(O)O)[C@@H]2C)CO1", "delta_h_relative_to_the_lowest_isomer_listed_kj_per_mol": 0.0}
{"isomer": "CC[C@@H]1C[C@@H](NC(=O)[C@@H]2c3nc(C)nnc3[C@H](B(O)O)[C@@H]2C)CO1", "delta_h_relative_to_the_lowest_isomer_listed_kj_per_mol": 1.2}
{"isomer": "CC[C@@H]1C[C@H](NC(=O)[C@@H]2c3nc(C)nnc3[C@@H](B(O)O)[C@@H]2C)CO1", "delta_h_relative_to_the_lowest_isomer_listed_kj_per_mol": 5.3}
{"isomer": "CC[C@@H]1C[C@@H](NC(=O)[C@@H]2c3nc(C)nnc3[C@@H](B(O)O)[C@@H]2C)CO1", "delta_h_relative_to_the_lowest_isomer_listed_kj_per_mol": 5.4}

### C4H8B2O6 (±2 kJ/mol)

{"isomer": "O=C1OC[C@@H](B(O)O)[C@@H]1B(O)O", "delta_h_relative_to_the_lowest_isomer_listed_kj_per_mol": 0.0}
{"isomer": "O=C(/C=C\\B(O)O)OCB(O)O", "delta_h_relative_to_the_lowest_isomer_listed_kj_per_mol": 83.4}
{"isomer": "O=C(/C=C\\[C@@H](O)B(O)O)B(O)O", "delta_h_relative_to_the_lowest_isomer_listed_kj_per_mol": 149.9}

### C9H10OS (±2 kJ/mol)

{"isomer": "Cc1ccc(CC(=O)S)cc1", "delta_h_relative_to_the_lowest_isomer_listed_kj_per_mol": 0.0}
{"isomer": "CSCC(=O)c1ccccc1", "delta_h_relative_to_the_lowest_isomer_listed_kj_per_mol": 33.6}
{"isomer": "OC/C=C/C=C/c1cccs1", "delta_h_relative_to_the_lowest_isomer_listed_kj_per_mol": 143.9}
{"isomer": "S[C@@H](c1ccccc1)[C@@H]1CO1", "delta_h_relative_to_the_lowest_isomer_listed_kj_per_mol": 145.7}
{"isomer": "S/C=C\\[C@@H]1C[C@H]1c1ccco1", "delta_h_relative_to_the_lowest_isomer_listed_kj_per_mol": 220.4}

### C5H8N2 (±0.7 kJ/mol)

{"isomer": "CC#C/C=N\\CN", "delta_h_relative_to_the_lowest_isomer_listed_kj_per_mol": 0.0}
{"isomer": "CC#C/C=N/CN", "delta_h_relative_to_the_lowest_isomer_listed_kj_per_mol": 0.7}